Calculated vibrations (gas phase, harmonic):

C=C[C@H](N)N/C=C/C(C)=O, C7H12N2O

Frequencies (harmonic, cm-1): 54, 60, 75, 96, 130, 158, 211, 254, 300, 313, 335, 414, 448, 501, 555, 588, 595, 648, 694, 802, 864, 909, 964, 965, 972, 1010, 1014, 1029, 1048, 1064, 1152, 1189, 1229, 1242, 1319, 1324, 1357, 1372, 1408, 1420, 1456, 1475, 1486, 1529, 1647, 1662, 1700, 1739, 3041, 3041, 3110, 3157, 3163, 3170, 3181, 3186, 3255, 3499, 3587, 3636
Zero-point energy: 489.3 kJ/mol
Entropy at 298.15 K (vibrations below 60 cm^-1 counted as 60): 446.8 J/(mol K)
Rotational constants (GHz): 3.898, 0.514, 0.479

C=C[C@H](N)N/C=C/[C@H]1CO1, C7H12N2O

Frequencies (harmonic, cm-1): 44, 63, 86, 124, 142, 204, 245, 287, 321, 352, 381, 445, 512, 545, 562, 686, 728, 788, 808, 860, 894, 922, 947, 967, 978, 1010, 1019, 1072, 1102, 1110, 1146, 1161, 1179, 1231, 1278, 1286, 1309, 1325, 1346, 1363, 1378, 1431, 1468, 1513, 1522, 1643, 1694, 1721, 2991, 3107, 3115, 3140, 3158, 3190, 3196, 3207, 3236, 3503, 3598, 3604
Zero-point energy: 491.9 kJ/mol
Entropy at 298.15 K (vibrations below 60 cm^-1 counted as 60): 432.0 J/(mol K)
Rotational constants (GHz): 2.675, 0.644, 0.556